# Computed bond lengths and angles of NS(=O)(=O)c1cc(C(=O)O)nc2c1SCC2 (gas phase, atoms numbered as in the SMILES, hydrogens last)

bond     length (Å)
N1-S2    1.631
S2=O3    1.426
S2=O4    1.424
S2-C5    1.767
C5:C6    1.390
C6:C7    1.386
C7-C8    1.500
C8=O9    1.200
C8-O10   1.336
C7:N11   1.343
N11:C12  1.321
C12:C13  1.406
C13-S14  1.743
S14-C15  1.830
C15-C16  1.526
C13:C5   1.390
C16-C12  1.501
N1-H17   1.008
N1-H18   1.008
C6-H19   1.080
O10-H20  0.972
C15-H21  1.088
C15-H22  1.086
C16-H23  1.088
C16-H24  1.093

angle      value (degrees)
N1-S2-O3   107.6
N1-S2-O4   108.0
N1-S2-C5   102.8
O3-S2-O4   122.9
O3-S2-C5   106.5
O4-S2-C5   107.3
S2-C5-C6   120.1
S2-C5-C13  120.8
C6-C5-C13  119.1
C5-C6-C7   118.1
C6-C7-C8   120.3
C6-C7-N11  123.6
C8-C7-N11  116.1
C7-C8-O9   123.0